Calculated electron affinities of radicals (isolated molecules, 298.15 K, machine-learned potential, ±2 kJ/mol):

radical: anion; electron affinity (kJ/mol)
CN(C)N1CCC(C[NH])CC1: CN(C)N1CCC(C[NH-])CC1; 78.5
CN(C)N1CCC(C[O])CC1: CN(C)N1CCC(C[O-])CC1; 186.9